Conformers of COC(=O)c1cnc(-c2ccccc2)cn1 (calculated, gas phase, atoms numbered as in the SMILES, hydrogens last, machine-learned potential, ±0.4 kJ/mol)

| conformer | shape | ΔE (kJ/mol) |
| --- | --- | --- |
| 1 | C1-O2-C3-O4 0°; O2-C3-C5-C6 179°; N7-C8-C9-C10 -23° | 0.0 |
| 2 | C1-O2-C3-O4 0°; O2-C3-C5-C6 1°; N7-C8-C9-C10 -157° | 4.1 |
| 3 | C1-O2-C3-O4 165°; O2-C3-C5-C6 149°; N7-C8-C9-C10 -156° | 32.4 |